**Calculated bond dissociation enthalpies (isolated molecules, 298.15 K, machine-learned potential, ±2 kJ/mol)**

NC(=O)c1ccc(F)cc1

| bond | radicals formed | bond dissociation enthalpy (kJ/mol) |
| --- | --- | --- |
| C-N | [NH2] + O=[C]c1ccc(F)cc1 | 409.5 |
| C-C | N[C]=O + Fc1cc[c]cc1 | 423.9 |
| N-H | [NH]C(=O)c1ccc(F)cc1 + [H] | 461.3 |
| C-H | NC(=O)c1[c]cc(F)cc1 + [H] | 464.9 |
| C-H | NC(=O)c1c[c]c(F)cc1 + [H] | 482.7 |
| C-F | NC(=O)c1cc[c]cc1 + [F] | 530.2 |

NC(=O)C1CC(F)C(=O)O1

| bond | radicals formed | bond dissociation enthalpy (kJ/mol) |
| --- | --- | --- |
| C-C | N[C]=O + O=C1O[CH]CC1F | 361.3 |
| C-H | NC(=O)[C]1CC(F)C(=O)O1 + [H] | 382.4 |
| C-H | NC(=O)C1C[C](F)C(=O)O1 + [H] | 387.7 |
| C-H | NC(=O)C1[CH]C(F)C(=O)O1 + [H] | 419.1 |
| C-F | NC(=O)C1C[CH]C(=O)O1 + [F] | 428.1 |
| C-N | [NH2] + O=[C]C1CC(F)C(=O)O1 | 433.5 |
| N-H | [NH]C(=O)C1CC(F)C(=O)O1 + [H] | 487.1 |

NC(=O)c1cccc(CCC2CC2)c1

| bond | radicals formed | bond dissociation enthalpy (kJ/mol) |
| --- | --- | --- |
| C-C | [CH2]c1cccc(C(N)=O)c1 + [CH2]C1CC1 | 315.2 |
| C-H | NC(=O)c1cccc([CH]CC2CC2)c1 + [H] | 371.0 |
| C-H | NC(=O)c1cccc(C[CH]C2CC2)c1 + [H] | 406.6 |
| C-N | [NH2] + O=[C]c1cccc(CCC2CC2)c1 | 410.0 |
| C-C | [CH2]Cc1cccc(C(N)=O)c1 + [CH]1CC1 | 415.8 |
| C-C | N[C]=O + [c]1cccc(CCC2CC2)c1 | 421.1 |
| C-C | NC(=O)c1c[c]ccc1 + [CH2]CC1CC1 | 433.9 |
| C-H | NC(=O)c1cccc(CC[C]2CC2)c1 + [H] | 444.7 |
| C-H | NC(=O)c1cccc(CCC2[CH]C2)c1 + [H] | 456.2 |
| N-H | [NH]C(=O)c1cccc(CCC2CC2)c1 + [H] | 462.0 |
| C-H | NC(=O)c1[c]c(CCC2CC2)ccc1 + [H] | 463.5 |
| C-H | NC(=O)c1[c]ccc(CCC2CC2)c1 + [H] | 464.8 |
| C-H | NC(=O)c1c[c]cc(CCC2CC2)c1 + [H] | 471.4 |
| C-H | NC(=O)c1cc[c]c(CCC2CC2)c1 + [H] | 471.5 |

CCC(C#N)CCC(C)=O

| bond | radicals formed | bond dissociation enthalpy (kJ/mol) |
| --- | --- | --- |
| C-C | [CH2]C + CC(=O)CC[CH]C#N | 345.6 |
| C-C | CC[CH]C#N + [CH2]CC(C)=O | 348.1 |
| C-C | [CH2]CC(C#N)CC + C[C]=O | 356.7 |
| C-C | CCC(C#N)CC[C]=O + [CH3] | 359.0 |
| C-C | [CH2]C(C#N)CC + [CH2]C(C)=O | 364.2 |
| C-H | CC[C](C#N)CCC(C)=O + [H] | 378.3 |
| C-C | [CH3] + [CH2]C(C#N)CCC(C)=O | 383.1 |
| C-H | CCC(C#N)C[CH]C(C)=O + [H] | 389.4 |
| C-H | [CH2]C(=O)CCC(C#N)CC + [H] | 403.5 |
| C-H | C[CH]C(C#N)CCC(C)=O + [H] | 419.2 |
| C-H | CCC(C#N)[CH]CC(C)=O + [H] | 421.8 |
| C-H | [CH2]CC(C#N)CCC(C)=O + [H] | 426.5 |
| C-C | CC[CH]CCC(C)=O + [C]#N | 509.6 |